# Bond lengths and angles (calculated, gas phase, atoms numbered as in the SMILES, hydrogens last)

## C/N=C(/F)CCCl

bond: length (Å)
C1-N2: 1.446
N2=C3: 1.245
C3-F4: 1.354
C3-C5: 1.497
C5-C6: 1.519
C6-Cl7: 1.785

angle: value (degrees)
C1-N2-C3: 121.3
N2-C3-F4: 116.8
N2-C3-C5: 133.8
F4-C3-C5: 109.4
C3-C5-C6: 111.9
C5-C6-Cl7: 110.7

## C/N=C(/F)CNC(C)=O

bond: length (Å)
C1-N2: 1.453
N2=C3: 1.245
C3-F4: 1.356
C3-C5: 1.503
C5-N6: 1.447
N6-C7: 1.364
C7-C8: 1.506
C7=O9: 1.218

angle: value (degrees)
C1-N2-C3: 120.3
N2-C3-F4: 117.3
N2-C3-C5: 133.4
F4-C3-C5: 109.2
C3-C5-N6: 111.9
C5-N6-C7: 119.8
N6-C7-C8: 115.7
N6-C7-O9: 121.8
C8-C7-O9: 122.5

## C/N=C(\F)CNC(C)=O

bond: length (Å)
C1-N2: 1.453
N2=C3: 1.248
C3-F4: 1.352
C3-C5: 1.491
C5-N6: 1.436
N6-C7: 1.355
C7-C8: 1.507
C7=O9: 1.219

angle: value (degrees)
C1-N2-C3: 120.6
N2-C3-F4: 123.9
N2-C3-C5: 125.4
F4-C3-C5: 110.8
C3-C5-N6: 109.7
C5-N6-C7: 120.3
N6-C7-C8: 115.9
N6-C7-O9: 121.6
C8-C7-O9: 122.5

## C/N=C(/F)COC(C)=O

bond: length (Å)
C1-N2: 1.454
N2=C3: 1.246
C3-F4: 1.347
C3-C5: 1.502
C5-O6: 1.430
O6-C7: 1.352
C7-C8: 1.496
C7=O9: 1.203

angle: value (degrees)
C1-N2-C3: 119.9
N2-C3-F4: 117.8
N2-C3-C5: 132.1
F4-C3-C5: 110.0
C3-C5-O6: 111.6
C5-O6-C7: 114.5
O6-C7-C8: 110.9
O6-C7-O9: 122.9
C8-C7-O9: 126.1

## C/N=C(\F)Cc1ccc(N)cc1

bond: length (Å)
C1-N2: 1.453
N2=C3: 1.249
C3-F4: 1.361
C3-C5: 1.493
C5-C6: 1.510
C6:C7: 1.394
C7:C8: 1.387
C8:C9: 1.397
C9-N10: 1.398
C9:C11: 1.395
C11:C12: 1.389
C12:C6: 1.391

angle: value (degrees)
C1-N2-C3: 120.2
N2-C3-F4: 122.9
N2-C3-C5: 125.7
F4-C3-C5: 111.4
C3-C5-C6: 111.5
C5-C6-C7: 120.3
C5-C6-C12: 121.5
C7-C6-C12: 118.2
C6-C7-C8: 121.1
C7-C8-C9: 120.5
C8-C9-N10: 120.6
C8-C9-C11: 118.7
N10-C9-C11: 120.7
C9-C11-C12: 120.4